## Bond strengths (calculated, gas phase, 298.15 K, from a machine-learned potential, ±0.5 kcal/mol)

### COCCN(C=O)CCN

{"bond": "N-H", "radicals_formed": "COCCN(C=O)CC[NH] + hydrogen atom, [H]", "bond_dissociation_enthalpy_kcal_per_mol": 101.7}
{"bond": "C-H", "radicals_formed": "[CH2]OCCN(C=O)CCN + hydrogen atom, [H]", "bond_dissociation_enthalpy_kcal_per_mol": 97.5}
{"bond": "C-N", "radicals_formed": "COCC[N]C=O + [CH2]CN", "bond_dissociation_enthalpy_kcal_per_mol": 96.6}
{"bond": "C-H", "radicals_formed": "COC[CH]N(C=O)CCN + hydrogen atom, [H]", "bond_dissociation_enthalpy_kcal_per_mol": 96.0}
{"bond": "C-H", "radicals_formed": "CO[CH]CN(C=O)CCN + hydrogen atom, [H]", "bond_dissociation_enthalpy_kcal_per_mol": 95.7}
{"bond": "C-N", "radicals_formed": "COCC[N]CCN + formyl radical, [CH]=O", "bond_dissociation_enthalpy_kcal_per_mol": 95.4}
{"bond": "C-N", "radicals_formed": "[CH2]COC + NCC[N]C=O", "bond_dissociation_enthalpy_kcal_per_mol": 95.2}
{"bond": "C-H", "radicals_formed": "COCCN([C]=O)CCN + hydrogen atom, [H]", "bond_dissociation_enthalpy_kcal_per_mol": 94.5}
{"bond": "C-H", "radicals_formed": "COCCN([CH]CN)C=O + hydrogen atom, [H]", "bond_dissociation_enthalpy_kcal_per_mol": 94.3}
{"bond": "C-H", "radicals_formed": "COCCN(C=O)C[CH]N + hydrogen atom, [H]", "bond_dissociation_enthalpy_kcal_per_mol": 91.3}
{"bond": "C-N", "radicals_formed": "[CH2]CN(C=O)CCOC + amino radical, [NH2]", "bond_dissociation_enthalpy_kcal_per_mol": 88.6}
{"bond": "C-O", "radicals_formed": "methoxy radical, C[O] + [CH2]CN(C=O)CCN", "bond_dissociation_enthalpy_kcal_per_mol": 88.3}
{"bond": "C-O", "radicals_formed": "methyl radical, [CH3] + NCCN(C=O)CC[O]", "bond_dissociation_enthalpy_kcal_per_mol": 83.9}
{"bond": "C-C", "radicals_formed": "[CH2]OC + [CH2]N(C=O)CCN", "bond_dissociation_enthalpy_kcal_per_mol": 80.8}
{"bond": "C-C", "radicals_formed": "[CH2]N(C=O)CCOC + [CH2]N", "bond_dissociation_enthalpy_kcal_per_mol": 77.6}

### COCCN(C=O)CNC(C)=O

{"bond": "N-H", "radicals_formed": "COCCN(C=O)C[N]C(C)=O + hydrogen atom, [H]", "bond_dissociation_enthalpy_kcal_per_mol": 111.4}
{"bond": "C-N", "radicals_formed": "COCCN(C=O)C[NH] + acetyl radical, C[C]=O", "bond_dissociation_enthalpy_kcal_per_mol": 99.1}
{"bond": "C-N", "radicals_formed": "[CH2]COC + CC(=O)NC[N]C=O", "bond_dissociation_enthalpy_kcal_per_mol": 98.9}
{"bond": "C-H", "radicals_formed": "[CH2]C(=O)NCN(C=O)CCOC + hydrogen atom, [H]", "bond_dissociation_enthalpy_kcal_per_mol": 98.6}
{"bond": "C-N", "radicals_formed": "COCC[N]CNC(C)=O + formyl radical, [CH]=O", "bond_dissociation_enthalpy_kcal_per_mol": 98.2}
{"bond": "C-H", "radicals_formed": "[CH2]OCCN(C=O)CNC(C)=O + hydrogen atom, [H]", "bond_dissociation_enthalpy_kcal_per_mol": 97.7}
{"bond": "C-H", "radicals_formed": "COCCN([C]=O)CNC(C)=O + hydrogen atom, [H]", "bond_dissociation_enthalpy_kcal_per_mol": 96.1}
{"bond": "C-H", "radicals_formed": "COC[CH]N(C=O)CNC(C)=O + hydrogen atom, [H]", "bond_dissociation_enthalpy_kcal_per_mol": 95.8}
{"bond": "C-H", "radicals_formed": "CO[CH]CN(C=O)CNC(C)=O + hydrogen atom, [H]", "bond_dissociation_enthalpy_kcal_per_mol": 95.1}
{"bond": "C-N", "radicals_formed": "[CH2]N(C=O)CCOC + CC([NH])=O", "bond_dissociation_enthalpy_kcal_per_mol": 94.0}
{"bond": "C-N", "radicals_formed": "COCC[N]C=O + [CH2]NC(C)=O", "bond_dissociation_enthalpy_kcal_per_mol": 93.2}
{"bond": "C-H", "radicals_formed": "COCCN([CH]NC(C)=O)C=O + hydrogen atom, [H]", "bond_dissociation_enthalpy_kcal_per_mol": 92.9}
{"bond": "C-C", "radicals_formed": "COCCN(C=O)CN[C]=O + methyl radical, [CH3]", "bond_dissociation_enthalpy_kcal_per_mol": 89.7}
{"bond": "C-O", "radicals_formed": "methoxy radical, C[O] + [CH2]CN(C=O)CNC(C)=O", "bond_dissociation_enthalpy_kcal_per_mol": 87.7}
{"bond": "C-O", "radicals_formed": "methyl radical, [CH3] + CC(=O)NCN(C=O)CC[O]", "bond_dissociation_enthalpy_kcal_per_mol": 84.1}
{"bond": "C-C", "radicals_formed": "[CH2]OC + [CH2]N(C=O)CNC(C)=O", "bond_dissociation_enthalpy_kcal_per_mol": 82.6}